Calculated proton affinities (isolated molecules, 298.15 K, machine-learned potential, ±0.02 eV)

CC(=O)c1ccc(C#N)o1:

| ion formed | atom | proton affinity (eV) |
| --- | --- | --- |
| CC(=[OH+])c1ccc(C#N)o1 | O | 8.530 |
| CC(=O)c1ccc(C#[NH+])o1 | N | 8.061 |

COC1CC(Cc2ccccc2)C(=O)O1:

| ion formed | atom | proton affinity (eV) |
| --- | --- | --- |
| COC1CC(Cc2ccccc2)C(=[OH+])O1 | O | 9.112 |
| C[OH+]C1CC(Cc2ccccc2)C(=O)O1 | O | 8.260 |

C[Si](C)(C)C1CC(SCBr)C(Cl)(C(=O)Oc2cnc[nH]2)O1:

| ion formed | atom | proton affinity (eV) |
| --- | --- | --- |
| C[Si](C)(C)C1CC(SCBr)C(Cl)(C(=O)Oc2c[nH+]c[nH]2)O1 | N | 9.990 |
| C[Si](C)(C)C1CC(SCBr)C(Cl)(C(=[OH+])Oc2cnc[nH]2)O1 | O | 8.625 |
| C[Si](C)(C)C1CC([SH+]CBr)C(Cl)(C(=O)Oc2cnc[nH]2)O1 | S | 8.475 |
| C[Si](C)(C)C1CC(SCBr)C(Cl)(C(=O)Oc2cnc[nH]2)[OH+]1 | O | 8.447 |
| C[Si](C)(C)C1CC(SCBr)C(Cl)(C(=O)[OH+]c2cnc[nH]2)O1 | O | 7.677 |

CC(=O)c1cc(C(C)C)ccn1:

| ion formed | atom | proton affinity (eV) |
| --- | --- | --- |
| CC(=O)c1cc(C(C)C)cc[nH+]1 | N | 9.858 |
| CC(=[OH+])c1cc(C(C)C)ccn1 | O | 9.213 |